Conformers, computed (isolated molecules, atoms numbered as in the SMILES, hydrogens last, machine-learned potential, ±0.4 kJ/mol):

**C=C[SiH2]OCS(C)(=O)=O**

conformer	shape	energy above the lowest (kJ/mol)
1	C1-C2-Si3-O4 111°; C2-Si3-O4-C5 104°; Si3-O4-C5-S6 -78°; O4-C5-S6-C7 -60°	0.00
2	C1-C2-Si3-O4 105°; C2-Si3-O4-C5 20°; Si3-O4-C5-S6 75°; O4-C5-S6-C7 63°	1.56
3	C1-C2-Si3-O4 -102°; C2-Si3-O4-C5 34°; Si3-O4-C5-S6 77°; O4-C5-S6-C7 59°	2.48
4	C1-C2-Si3-O4 -6°; C2-Si3-O4-C5 142°; Si3-O4-C5-S6 77°; O4-C5-S6-C7 60°	5.97

**CC(C)(C)[C@@H]1CO[C@H](C(F)F)O1**

conformer	shape	energy above the lowest (kJ/mol)
1	C1-C2-C5-C6 59°; O7-C8-C9-F10 68°	0.00
2	C1-C2-C5-C6 180°; O7-C8-C9-F10 179°	0.47
3	C1-C2-C5-C6 174°; O7-C8-C9-F10 -49°	5.27

**Cc1ccc([C@@H](C=O)c2ccccc2)cc1**

conformer	shape	energy above the lowest (kJ/mol)
1	C4-C5-C6-C7 109°; C5-C6-C7-O8 -118°; C5-C6-C9-C10 26°	0.00
2	C4-C5-C6-C7 -68°; C5-C6-C7-O8 -119°; C5-C6-C9-C10 29°	0.07
3	C4-C5-C6-C7 -38°; C5-C6-C7-O8 117°; C5-C6-C9-C10 122°	3.14
4	C4-C5-C6-C7 144°; C5-C6-C7-O8 119°; C5-C6-C9-C10 118°	3.31

**CCCN(C)C(=O)CO**

conformer	shape	energy above the lowest (kJ/mol)
1	C1-C2-C3-N4 -62°; C2-C3-N4-C5 -64°; C3-N4-C6-O7 -175°; N4-C6-C8-O9 179°; C6-C8-O9-H22 0°; hydrogen bond O9-H···O7 1.92 Å	0.00
2	C1-C2-C3-N4 -179°; C2-C3-N4-C5 87°; C3-N4-C6-O7 -3°; N4-C6-C8-O9 178°; C6-C8-O9-H22 1°; hydrogen bond O9-H···O7 1.93 Å	0.74
3	C1-C2-C3-N4 -180°; C2-C3-N4-C5 78°; C3-N4-C6-O7 172°; N4-C6-C8-O9 178°; C6-C8-O9-H22 3°; hydrogen bond O9-H···O7 1.93 Å	0.84
4	C1-C2-C3-N4 -62°; C2-C3-N4-C5 -78°; C3-N4-C6-O7 -1°; N4-C6-C8-O9 -180°; C6-C8-O9-H22 0°; hydrogen bond O9-H···O7 1.92 Å	0.97
5	C1-C2-C3-N4 -60°; C2-C3-N4-C5 105°; C3-N4-C6-O7 2°; N4-C6-C8-O9 -179°; C6-C8-O9-H22 -1°; hydrogen bond O9-H···O7 1.93 Å	2.43

**CP(C)C/C=C\C(=O)O**

conformer	shape	energy above the lowest (kJ/mol)
1	C1-P2-C4-C5 47°; P2-C4-C5-C6 99°; C5-C6-C7-O8 -6°; C6-C7-O9-H20 180°	0.00
2	C1-P2-C4-C5 -177°; P2-C4-C5-C6 107°; C5-C6-C7-O8 -4°; C6-C7-O9-H20 -180°	0.33
3	C1-P2-C4-C5 -171°; P2-C4-C5-C6 -93°; C5-C6-C7-O8 2°; C6-C7-O9-H20 -180°	5.93
4	C1-P2-C4-C5 -54°; P2-C4-C5-C6 99°; C5-C6-C7-O8 -180°; C6-C7-O9-H20 179°	7.20
5	C1-P2-C4-C5 -76°; P2-C4-C5-C6 109°; C5-C6-C7-O8 178°; C6-C7-O9-H20 179°	7.90

**FC(F)(F)c1cc(Cc2ccccc2)ncn1**

conformer	shape	energy above the lowest (kJ/mol)
1	F1-C2-C5-C6 121°; C6-C7-C8-C9 -77°; C7-C8-C9-C10 108°	0.00
2	F1-C2-C5-C6 117°; C6-C7-C8-C9 -88°; C7-C8-C9-C10 103°	0.03
3	F1-C2-C5-C6 -118°; C6-C7-C8-C9 45°; C7-C8-C9-C10 74°	0.09
4	F1-C2-C5-C6 117°; C6-C7-C8-C9 68°; C7-C8-C9-C10 78°	0.50